Electron affinities of radicals, calculated (gas phase, 298.15 K, machine-learned potential, ±2 kJ/mol):

radical: anion | electron affinity (kJ/mol)
[O]C(=O)C1CCCC(Cl)O1: O=C([O-])C1CCCC(Cl)O1 | 368.1
Cc1ccc([C](C=O)C=CC(N)=O)cc1: Cc1ccc([C-](C=O)C=CC(N)=O)cc1 | 245.5
Cc1ccc(C(C=O)C=CC([NH])=O)cc1: Cc1ccc(C(C=O)C=CC([NH-])=O)cc1 | 316.6
CC(C)(C)C1=C[N]C(S(C)(=O)=O)=N1: CC(C)(C)c1c[n-]c(S(C)(=O)=O)n1 | 331.9
[CH2]S(=O)(=O)c1nc(C(C)(C)C)c[nH]1: [CH2-]S(=O)(=O)c1nc(C(C)(C)C)c[nH]1 | 247.8
COC(=O)[C]1CC(=O)N(SC)C1: COC(=O)[C-]1CC(=O)N(SC)C1 | 193.1
COC(=O)C1[CH]C(=O)N(SC)C1: COC(=O)C1[CH-]C(=O)N(SC)C1 | 198.0
NC[CH]C(=O)NCc1ccccc1: NC[CH-]C(=O)NCc1ccccc1 | 172.8
NCCC(=O)[N]Cc1ccccc1: NCCC(=O)[N-]Cc1ccccc1 | 290.3
[NH]c1cccc(NC(=O)CF)c1: [NH-]c1cccc(NC(=O)CF)c1 | 183.4
Nc1cccc([N]C(=O)CF)c1: Nc1cccc([N-]C(=O)CF)c1 | 279.8
Nc1cccc(NC(=O)[CH]F)c1: Nc1cccc(NC(=O)[CH-]F)c1 | 171.2
CO[CH]C(=O)Nc1cccc(C(C)(C)C)c1: CO[CH-]C(=O)Nc1cccc(C(C)(C)C)c1 | 141.3
COCC(=O)[N]c1cccc(C(C)(C)C)c1: COCC(=O)[N-]c1cccc(C(C)(C)C)c1 | 272.6
[CH2]C(=O)OCC(=O)N(C)CN(C)C: [CH2-]C(=O)OCC(=O)N(C)CN(C)C | 212.3
CC(=O)O[CH]C(=O)N(C)CN(C)C: CC(=O)O[CH-]C(=O)N(C)CN(C)C | 169.4
[C]#CC1CNCCC(CSc2nn[nH]n2)C1: [C-]#CC1CNCCC(CSc2nn[nH]n2)C1 | 351.6
C#CC1C[N]CCC(CSc2nn[nH]n2)C1: C#CC1C[N-]CCC(CSc2nn[nH]n2)C1 | 117.8
C#CC1CNCCC(CSC2=N[N]N=N2)C1: C#CC1CNCCC(CSc2nn[n-]n2)C1 | 366.4